Conformers (computed, gas phase, atoms numbered as in the SMILES, hydrogens last, from a machine-learned potential, ±0.4 kJ/mol)

PCc1ccc(Cl)cc1

conformer,shape,relative energy (kJ/mol)
1,H10-P1-C2-C3 47°; P1-C2-C3-C4 89°,0.0
2,H10-P1-C2-C3 -165°; P1-C2-C3-C4 -84°,1.8

PCc1ccco1

conformer,shape,relative energy (kJ/mol)
1,H8-P1-C2-C3 47°; P1-C2-C3-C4 109°,0.0
2,H8-P1-C2-C3 167°; P1-C2-C3-C4 110°,2.5

PCc1ccncc1

conformer,shape,relative energy (kJ/mol)
1,H9-P1-C2-C3 -47°; P1-C2-C3-C4 89°,0.0
2,H9-P1-C2-C3 71°; P1-C2-C3-C4 84°,2.6

[SiH3]C[P@@H]C1CC1

conformer,shape,relative energy (kJ/mol)
1,Si1-C2-P3-C4 61°; C2-P3-C4-C5 -99°,0.0
2,Si1-C2-P3-C4 -168°; C2-P3-C4-C5 -94°,0.1
3,Si1-C2-P3-C4 -69°; C2-P3-C4-C5 -162°,0.2
4,Si1-C2-P3-C4 -162°; C2-P3-C4-C5 135°,3.5
5,Si1-C2-P3-C4 77°; C2-P3-C4-C5 64°,4.4

[SiH3]C[P@@H]Cl

conformer,shape,relative energy (kJ/mol)
1,Si1-C2-P3-Cl4 -168°,0.0
2,Si1-C2-P3-Cl4 -44°,0.8
3,Si1-C2-P3-Cl4 65°,2.8

c1ccc(CC[P@@H]c2ccncc2)cc1

conformer,shape,relative energy (kJ/mol)
1,C3-C4-C5-C6 116°; C4-C5-C6-P7 -61°; C5-C6-P7-C8 -50°; C6-P7-C8-C9 -67°,0.0
2,C3-C4-C5-C6 112°; C4-C5-C6-P7 -59°; C5-C6-P7-C8 91°; C6-P7-C8-C9 59°,0.5
3,C3-C4-C5-C6 -94°; C4-C5-C6-P7 179°; C5-C6-P7-C8 -55°; C6-P7-C8-C9 -74°,2.7
4,C3-C4-C5-C6 72°; C4-C5-C6-P7 62°; C5-C6-P7-C8 -174°; C6-P7-C8-C9 -89°,5.2